**Computed geometry (isolated molecules, Å, at the energy minimum)**

CN(CS(=O)(=O)N[C@H]1NCN[C@H]2SCC[C@H]12)c1cnc[nH]1, C11H20N6O2S2

41
CN(CS(=O)(=O)N[C@H]1NCN[C@H]2SCC[C@H]12)c1cnc[nH]1
H 0.2102 4.7146 -2.0957
H -2.1848 2.9305 -1.4815
H -1.2933 -3.3192 1.4524
H -1.4166 1.8799 2.7544
H 1.0874 -3.0644 -2.2653
H 1.4380 -1.1499 1.2045
C -1.1037 3.0730 -1.5568
C 1.0213 -5.1936 -2.0164
H 0.7356 3.6901 1.9588
H -1.7558 1.1109 0.4573
C -0.4292 2.6166 -0.2805
C -0.3695 2.0502 2.4986
N -0.3957 0.1716 -0.7364
H -1.9787 3.3913 0.9845
C -0.3726 -2.7523 1.5676
C -0.6871 1.2151 0.2494
H -1.5063 5.1163 -2.2410
C -0.7740 4.5668 -1.6563
N 0.9340 -3.8747 -1.6828
S 1.1030 -0.4005 -0.9889
H 0.2290 1.9055 3.3943
H -1.0720 -0.5780 -0.7917
N 0.2564 -2.6028 0.2607
O 2.0225 0.6653 -0.7347
H -0.7495 2.5338 -2.4337
H 1.0090 1.1458 1.3290
H 2.3195 -2.1354 0.0038
O 1.0836 -1.0645 -2.2578
H 0.6530 2.7414 -0.3865
C 1.3623 -1.6719 0.2536
C 0.4948 -3.8255 -0.3851
N 0.6658 -5.9760 -1.0301
S -0.7571 5.2339 0.0531
C -0.9171 3.5849 0.7949
H -0.6041 -1.7639 1.9580
C 0.3356 -5.1282 0.0087
H -0.0003 -5.5034 0.9583
H 1.3554 -5.5159 -2.9868
H 0.2749 -3.2764 2.2793
N 0.0178 1.0220 1.5215
N -0.2412 3.4369 2.0655

Rotational constants (GHz): 0.735, 0.126, 0.115

CN(CS(=O)(=O)N[C@H]1NCN[C@H]2SCC[C@@H]12)c1cnc[nH]1, C11H20N6O2S2

41
CN(CS(=O)(=O)N[C@H]1NCN[C@H]2SCC[C@@H]12)c1cnc[nH]1
H 1.7134 -2.3376 1.9514
C 3.5325 -3.6216 0.1827
H 1.3519 -0.6201 1.7563
S -3.3683 2.3019 2.7189
S 0.8757 -0.0027 -1.7921
H 1.8995 -2.7420 -2.3754
H 0.1314 2.0031 -0.0939
H -1.1394 -0.4871 -1.0394
H 2.3634 0.4921 -0.0596
C -3.4406 0.5195 2.3267
C -1.9515 3.4737 -0.8285
N -1.5999 2.1317 -1.3042
H -1.0557 4.0531 -0.5637
O 0.6175 -1.1558 -2.6046
C -1.5771 1.3187 0.9994
C 2.0463 -1.4132 1.4862
C -2.1599 2.6801 1.4200
H -1.3768 3.3122 1.8424
N 2.0299 -1.5804 0.0440
H 3.0420 -1.1645 1.8709
O 1.1656 1.2649 -2.3914
C -0.7956 1.4499 -0.3067
H -1.0482 2.2061 -2.1530
N -2.7953 3.4223 0.3399
H -2.4717 3.9971 -1.6267
C -2.7541 0.3510 0.9771
N 2.5327 -3.1582 -1.7088
H 3.8915 -3.6271 1.1962
H -2.9163 -0.0368 3.1018
H -0.8776 0.9933 1.7752
H -3.4334 0.6109 0.1646
H -2.4351 -0.6829 0.8404
N -0.3871 0.1327 -0.7707
C 2.2515 -0.3777 -0.7072
H 3.3330 -4.8436 -2.7555
H -3.6832 2.9927 0.1120
C 3.2726 -4.2971 -1.8308
H -4.4805 0.2041 2.3110
C 2.6951 -2.7201 -0.4193
H 3.1192 -0.4327 -1.3694
N 3.8823 -4.6100 -0.7164

Rotational constants (GHz): 0.562, 0.131, 0.115

CN(CS(=O)(=O)N[C@H]1NCN[C@@H]2SCC[C@H]12)c1cnc[nH]1, C11H20N6O2S2

41
CN(CS(=O)(=O)N[C@H]1NCN[C@@H]2SCC[C@H]12)c1cnc[nH]1
H 1.6445 2.8191 -1.3537
S 0.2299 1.0131 -1.7511
C -1.6864 1.8687 2.5798
H -1.3810 0.1435 -0.4515
N -0.4577 -0.0994 -0.7813
O 1.3520 0.3719 -2.3651
O -0.8309 1.5853 -2.5146
H 1.5219 -1.4872 3.0142
S 1.9904 -3.8923 -0.4795
N -0.5899 1.9589 1.7641
H 1.3788 -3.9592 -2.8083
C -0.2846 -2.4835 -0.2608
C 0.3204 -1.0909 -0.0701
C 1.2631 -3.2272 -2.0138
C -0.9029 2.8763 0.7912
H 2.3463 -1.6650 1.4591
C -0.5117 4.2773 -1.1050
H -0.7842 -3.8747 -1.8085
H 0.1640 1.2826 1.7376
N 0.0056 3.2787 -0.1827
H -0.0671 -4.4275 0.6566
H 1.3154 -1.0769 -0.5150
H -1.3188 -2.4628 0.1018
H -0.8204 5.1495 -0.5316
N -2.6424 2.6801 2.2166
H -2.7530 4.0564 0.5669
C 0.5184 -3.5153 0.5529
H 0.2857 4.5693 -1.7838
C 0.9241 2.3225 -0.7050
N 0.4924 -0.7525 1.3473
H 0.1928 -3.2977 2.5464
H -1.7131 1.2005 3.4240
N 0.9306 -3.1124 1.8807
C 1.3849 -1.7429 1.9664
H -1.3545 3.9082 -1.6919
C -0.2101 -2.9527 -1.7058
C -2.1690 3.3185 1.0854
H 1.7826 -2.3151 -2.3006
H 1.4735 1.8065 0.0844
H -0.6222 -2.2160 -2.3944
H -0.4175 -0.8358 1.7988

Rotational constants (GHz): 0.481, 0.187, 0.152

CN(CS(=O)(=O)N[C@H]1NCN[C@@H]2SCC[C@@H]12)c1cnc[nH]1, C11H20N6O2S2

41
CN(CS(=O)(=O)N[C@H]1NCN[C@@H]2SCC[C@@H]12)c1cnc[nH]1
C -0.8841 -1.9152 -1.9472
H 0.8275 2.7721 1.7045
H -2.3573 -0.9728 -4.1499
H 0.0775 -0.7399 2.2747
N -3.1125 0.9918 -1.6860
H 3.9689 -1.8242 -0.8569
H 1.7226 -0.4326 -1.3984
H 1.1386 0.7132 3.7443
N -3.5458 0.7921 -3.8508
H 4.1081 -0.1029 -1.2353
C 1.9741 0.4615 0.5765
H -0.1936 -2.3843 -1.2517
H 0.0328 1.3236 0.1793
C -3.7675 1.4954 -2.7705
O -2.2710 1.0747 1.0206
S 4.3832 -0.5122 1.1279
N -0.2106 -0.2993 1.4116
C -2.4325 -0.1178 -2.1167
C 2.1668 -0.6551 -0.4279
H -1.5507 -2.6784 -2.3645
C -2.2448 -1.3067 -0.0322
H -4.3941 2.3674 -2.7043
H -3.0647 1.3627 -0.7477
C 3.6856 -0.8246 -0.5391
H 1.6344 2.3950 3.8198
H 2.4410 1.3695 0.1761
C 2.7936 0.0612 1.7965
H 1.7123 -1.5716 -0.0489
S -1.8452 -0.2520 1.3598
C 1.5654 1.5329 3.1619
H 2.3139 -0.7833 2.3035
C 0.5675 0.8742 1.0130
H -1.9002 -2.2996 0.2500
C -2.7098 -0.2326 -3.4545
H -0.3133 -1.4716 -2.7598
H 3.4219 1.8954 2.3632
O -2.3334 -0.9109 2.5285
H -3.3371 -1.3089 -0.0816
N 2.9149 1.1189 2.7763
N 0.6318 1.8585 2.0899
N -1.6143 -0.8635 -1.2540

Rotational constants (GHz): 0.444, 0.165, 0.141